**Conformers, calculated (isolated molecules, atoms numbered as in the SMILES, hydrogens last, ±0.4 kJ/mol)**

**CC(=O)O/C(C)=C\c1ccc(Cl)cc1**

| conformer | shape | energy above the lowest (kJ/mol) |
| --- | --- | --- |
| 1 | C1-C2-O4-C5 179°; C2-O4-C5-C6 -79°; C5-C7-C8-C9 29° | 0.0 |
| 2 | C1-C2-O4-C5 -178°; C2-O4-C5-C6 74°; C5-C7-C8-C9 -137° | 1.4 |
| 3 | C1-C2-O4-C5 -7°; C2-O4-C5-C6 107°; C5-C7-C8-C9 -25° | 14.2 |

**CC(=O)O/C(C)=C/c1cccs1**

| conformer | shape | energy above the lowest (kJ/mol) |
| --- | --- | --- |
| 1 | C1-C2-O4-C5 -177°; C2-O4-C5-C6 62°; C5-C7-C8-C9 174° | 0.0 |
| 2 | C1-C2-O4-C5 -177°; C2-O4-C5-C6 69°; C5-C7-C8-C9 -33° | 0.6 |
| 3 | C1-C2-O4-C5 -179°; C2-O4-C5-C6 67°; C5-C7-C8-C9 -36° | 0.8 |
| 4 | C1-C2-O4-C5 176°; C2-O4-C5-C6 -74°; C5-C7-C8-C9 -35° | 2.5 |

**CC(=O)O/C(C)=C\c1cccs1**

| conformer | shape | energy above the lowest (kJ/mol) |
| --- | --- | --- |
| 1 | C1-C2-O4-C5 179°; C2-O4-C5-C6 -74°; C5-C7-C8-C9 -177° | 0.0 |
| 2 | C1-C2-O4-C5 -179°; C2-O4-C5-C6 75°; C5-C7-C8-C9 -11° | 7.4 |

**CC(=O)O/C=C(/C)C(C)=O**

| conformer | shape | energy above the lowest (kJ/mol) |
| --- | --- | --- |
| 1 | C1-C2-O4-C5 -180°; C2-O4-C5-C6 -179°; C5-C6-C8-C9 1° | 0.0 |
| 2 | C1-C2-O4-C5 -178°; C2-O4-C5-C6 -179°; C5-C6-C8-C9 163° | 13.8 |
| 3 | C1-C2-O4-C5 172°; C2-O4-C5-C6 -54°; C5-C6-C8-C9 138° | 18.4 |
| 4 | C1-C2-O4-C5 7°; C2-O4-C5-C6 -160°; C5-C6-C8-C9 2° | 26.8 |